## Calculated conformers (gas phase, atoms numbered as in the SMILES, hydrogens last, ±0.1 kcal/mol)

### C1CCC[C@@H]2[C@H](CC1)C[C@@H]1CCCC[C@@H]12

conformer: shape | ΔE (kcal/mol)
1: C9 on C10 axial; C5 on C15 equatorial | 0.00
2: differs in other angles | 4.00
3: differs in other angles | 4.36
4: C9 on C10 axial; C5 on C15 equatorial | 4.75

### Cc1cccc(C(=O)O[C@@H]2CCCC[C@H]2S(C)(=O)=O)c1

1: C5-C6-C7-O8 174°; C6-C7-O9-C10 -179°; C7-O9-C10-C11 -82°; C14-C15-S16-C17 -163°; O9 on C10 equatorial; S16 on C15 equatorial | 0.00
2: C5-C6-C7-O8 -6°; C6-C7-O9-C10 -180°; C7-O9-C10-C11 -82°; C14-C15-S16-C17 -163°; O9 on C10 equatorial; S16 on C15 equatorial | 0.13
3: C5-C6-C7-O8 8°; C6-C7-O9-C10 -175°; C7-O9-C10-C11 -133°; C14-C15-S16-C17 67°; O9 on C10 equatorial; S16 on C15 equatorial | 0.60
4: C5-C6-C7-O8 180°; C6-C7-O9-C10 178°; C7-O9-C10-C11 -86°; C14-C15-S16-C17 -160°; O9 on C10 axial; S16 on C15 axial | 2.16
5: C5-C6-C7-O8 1°; C6-C7-O9-C10 179°; C7-O9-C10-C11 -85°; C14-C15-S16-C17 -162°; O9 on C10 axial; S16 on C15 axial | 2.24